Acidities (computed, isolated molecules, 298.15 K, from a machine-learned potential, ±2 kJ/mol):

CCN1CC(C(=O)OC)CC1=O

{"ion_formed": "CCN1C[C-](C(=O)OC)CC1=O", "atom": "C", "deprotonation_enthalpy_kj_per_mol": 1509.9}
{"ion_formed": "CCN1CC(C(=O)OC)[CH-]C1=O", "atom": "C", "deprotonation_enthalpy_kj_per_mol": 1541.9}

CCN1CC(C(C)C)CC1=O

{"ion_formed": "CCN1CC(C(C)C)[CH-]C1=O", "atom": "C", "deprotonation_enthalpy_kj_per_mol": 1565.9}